## Enthalpies of homolysis of COc1cccc(OCBr)c1 (computed, isolated molecules, 298.15 K, ±0.5 kcal/mol)

| bond | radicals formed | enthalpy of homolysis (kcal/mol) |
| --- | --- | --- |
| C-O | [CH3] (methyl radical) + [O]c1cccc(OCBr)c1 | 65.0 |
| C-O | C[O] (methoxy radical) + BrCOc1c[c]ccc1 | 102.1 |
| C-O | COc1c[c]ccc1 + [O]CBr | 100.2 |
| C-O | COc1cccc([O])c1 + [CH2]Br | 65.0 |
| C-Br | [CH2]Oc1cccc(OC)c1 + [Br] (bromine atom) | 68.4 |
| C-H | [CH2]Oc1cccc(OCBr)c1 + [H] (hydrogen atom) | 97.8 |
| C-H | COc1[c]ccc(OCBr)c1 + [H] (hydrogen atom) | 113.7 |
| C-H | COc1c[c]cc(OCBr)c1 + [H] (hydrogen atom) | 112.8 |
| C-H | COc1cc[c]c(OCBr)c1 + [H] (hydrogen atom) | 113.8 |
| C-H | COc1cccc(O[CH]Br)c1 + [H] (hydrogen atom) | 97.4 |
| C-H | COc1[c]c(OCBr)ccc1 + [H] (hydrogen atom) | 112.7 |